Proton affinities, computed (isolated molecules, 298.15 K, ±2 kJ/mol)

**CS(=O)(=O)C1CCC(=O)C(F)C1**

ion formed: atom | proton affinity (kJ/mol)
- CS(=O)(=[OH+])C1CCC(=O)C(F)C1: O | 804

**Nc1ccc(-c2ccnc(CC(=O)O)n2)cc1**

- Nc1ccc(-c2cc[nH+]c(CC(=O)O)n2)cc1: N | 988
- Nc1ccc(-c2ccnc(CC(=O)O)[nH+]2)cc1: N | 982
- [NH3+]c1ccc(-c2ccnc(CC(=O)O)n2)cc1: N | 868

**COc1nc(C(=O)O)c[nH]1**

- COc1[nH]cc(C(=O)O)[nH+]1: N | 930
- COc1nc(C(O)=[OH+])c[nH]1: O | 883
- COc1nc(C(=O)[OH2+])c[nH]1: O | 795
- C[OH+]c1nc(C(=O)O)c[nH]1: O | 709

**NC(=O)C1CCC(Cc2ccccc2)CC1**

- NC(=[OH+])C1CCC(Cc2ccccc2)CC1: O | 899

**CC(=O)Nc1ccc2nc[nH]c2c1**

- CC(=O)Nc1ccc2[nH+]c[nH]c2c1: N | 964
- CC(=[OH+])Nc1ccc2nc[nH]c2c1: O | 905

**FC(F)(F)Oc1cncnc1Cl**

- FC(F)(F)Oc1c[nH+]cnc1Cl: N | 855
- FC(F)(F)Oc1cnc[nH+]c1Cl: N | 842
- FC(F)(F)[OH+]c1cncnc1Cl: O | 645

**Fc1ccc2ccc(S)nc2c1**

- Fc1ccc2ccc(S)[nH+]c2c1: N | 930
- Fc1ccc2ccc([SH2+])nc2c1: S | 781